Calculated geometry and vibrations (isolated molecules, Å, at the energy minimum):

**Cc1csc(C#C[C@H]2CC[C@@H]3C[C@H](NN)N[C@H](C=O)[C@@H]3C2)c1, C17H23N3OS**

Vibrational wavenumbers, cm⁻¹: 1, 20, 24, 60, 79, 91, 101, 110, 116, 129, 163, 182, 214, 217, 229, 262, 278, 298, 319, 331, 351, 379, 388, 399, 422, 450, 453, 478, 496, 532, 548, 555, 572, 598, 606, 632, 682, 710, 726, 754, 774, 786, 820, 827, 855, 876, 878, 891, 914, 917, 949, 963, 966, 977, 1004, 1011, 1016, 1026, 1044, 1062, 1064, 1095, 1123, 1137, 1157, 1164, 1169, 1175, 1187, 1194, 1218, 1221, 1225, 1233, 1246, 1283, 1287, 1302, 1314, 1331, 1343, 1350, 1354, 1368, 1375, 1383, 1397, 1399, 1402, 1411, 1415, 1422, 1423, 1476, 1481, 1482, 1490, 1493, 1496, 1504, 1510, 1510, 1598, 1683, 1782, 2285, 2922, 2999, 3000, 3002, 3020, 3026, 3032, 3036, 3039, 3040, 3050, 3076, 3083, 3087, 3093, 3105, 3130, 3214, 3238, 3450, 3496, 3505, 3564
Zero-point energy: 239.7 kcal/mol
Entropy at 298.15 K (vibrations below 60 cm^-1 counted as 60): 631.8 J/(mol K)
Rotational constants (GHz): 0.601, 0.105, 0.096

45
C17H23N3OS
H 5.9088 -2.9962 -1.3107
H 3.5207 -2.4309 -0.1350
H 0.6249 2.5737 1.7633
C 1.6787 -0.5644 0.6902
C -6.9486 1.3539 2.4848
S -4.4471 -0.4431 -0.1038
C 0.7497 0.8172 -1.2208
N 5.0494 -1.2706 -0.8741
C -4.5531 1.5086 1.5470
H -0.1752 -0.8921 -0.3391
H 3.7464 -0.4604 1.3049
C 0.8415 -0.5771 -0.5983
H -6.6604 1.3097 3.5349
H -7.8346 0.7375 2.3503
H 3.0153 -0.6517 -2.3932
C -1.2091 1.5385 0.0905
O 1.0996 -1.2406 -3.9169
H 0.1187 0.7983 -2.1105
H -4.2724 2.3728 2.1304
C 1.0490 1.8699 1.0472
C 1.1517 0.4832 1.6715
C -3.6917 0.9036 0.6668
C -2.3536 1.2537 0.3639
H 1.2716 -2.6109 -1.1163
H 4.8283 -2.5028 -2.4401
H -6.7484 -0.8355 0.5961
H -7.2154 2.3862 2.2595
C 0.1890 1.8439 -0.2242
N 2.8485 -1.4793 -1.8297
H 5.2104 -0.3418 -1.2445
H 0.2200 2.8308 -0.6916
N 5.5772 -2.1932 -1.8272
H 1.7365 1.1597 -1.5410
H 3.3652 0.6026 -0.0430
C -5.9040 -0.1855 0.7569
H 1.7979 0.5173 2.5509
H -0.4126 -1.8901 -2.7601
H 1.5679 -1.5489 1.1589
H 2.0402 2.2420 0.7789
C 0.6494 -1.5984 -2.8568
H 0.1587 0.1806 2.0135
C 3.1671 -0.3856 0.3831
C 1.4332 -1.6256 -1.5714
C 3.6423 -1.4450 -0.5991
C -5.8315 0.8861 1.6040

**Cc1csc(C#N)c1[C@H](O)c1ccccc1, C13H11NOS**

Vibrational wavenumbers, cm⁻¹: 28, 38, 58, 96, 112, 149, 166, 205, 225, 247, 280, 301, 338, 343, 409, 426, 453, 494, 499, 519, 546, 554, 618, 626, 704, 720, 735, 779, 793, 816, 863, 881, 898, 941, 993, 1009, 1018, 1023, 1050, 1065, 1071, 1096, 1120, 1173, 1194, 1197, 1207, 1233, 1246, 1324, 1352, 1362, 1413, 1417, 1432, 1482, 1487, 1487, 1507, 1534, 1593, 1634, 1655, 2268, 3018, 3047, 3118, 3138, 3170, 3184, 3195, 3207, 3222, 3238, 3839
Zero-point energy: 129.9 kcal/mol
Entropy at 298.15 K (vibrations below 60 cm^-1 counted as 60): 505.9 J/(mol K)
Rotational constants (GHz): 0.809, 0.334, 0.305

27
C13H11NOS
H -3.3251 -3.0199 -0.7374
C 0.6823 0.0294 1.1692
C 0.7439 2.5472 0.8776
S 1.0013 3.7742 -0.2978
H 1.4762 2.9058 -2.5160
H -3.6859 -0.6109 -0.2845
C -0.4292 -0.8466 0.6353
H -1.8399 0.7734 0.5790
C 1.3108 0.0982 -1.9131
H 0.3643 -0.4315 -2.0191
C -0.2315 -2.2016 0.3914
C 0.8474 1.2813 0.3475
C -1.2745 -2.9801 -0.1029
N 0.2394 3.1343 3.3374
H 2.0231 -0.5950 -1.4699
H 0.7369 -2.6382 0.5811
C 1.1468 1.3105 -1.0501
H 2.5538 -0.1968 1.6308
C -2.7208 -1.0599 -0.0981
O 1.8883 -0.7241 1.1837
C 1.2560 2.5950 -1.5076
H -1.1116 -4.0314 -0.2948
C -1.6806 -0.2811 0.3911
H 0.4219 0.3233 2.1912
H 1.6608 0.3830 -2.9029
C -2.5184 -2.4136 -0.3506
C 0.4643 2.8752 2.2295

**Cc1csc(C#N)c1/N=C/c1csc(O)n1, C10H7N3OS2**

Vibrational wavenumbers, cm⁻¹: 26, 42, 54, 98, 115, 117, 133, 176, 217, 236, 271, 279, 320, 353, 401, 408, 437, 471, 492, 526, 539, 557, 573, 594, 650, 668, 696, 731, 759, 775, 783, 877, 884, 943, 1001, 1007, 1031, 1065, 1087, 1161, 1185, 1194, 1248, 1304, 1382, 1413, 1422, 1440, 1485, 1491, 1500, 1555, 1580, 1590, 1676, 2264, 3046, 3086, 3113, 3137, 3241, 3268, 3788
Zero-point energy: 97.2 kcal/mol
Entropy at 298.15 K (vibrations below 60 cm^-1 counted as 60): 518.1 J/(mol K)
Rotational constants (GHz): 0.961, 0.198, 0.173

23
C10H7N3OS2
S 0.5990 -3.6788 2.4224
H -0.7170 -0.9311 -1.1185
C -0.0249 -1.9965 0.6388
H -0.5458 4.0509 1.3520
N 0.3542 0.3093 0.1692
H 0.3770 2.6261 1.8587
H -1.3269 2.4707 1.4719
C -0.0063 3.6183 -1.2412
H 1.3042 -1.3220 2.2455
N -0.6856 -3.1494 0.2527
O -0.9207 -5.3346 1.0252
H -0.2170 4.6728 -1.1716
C -0.1563 -0.8072 -0.1907
C 0.5645 1.3772 -2.0538
C -0.4385 -4.0898 1.1003
H -1.4558 -5.3734 0.2239
C 0.2707 1.3924 -0.7028
C 0.9907 0.2671 -2.8227
C 0.7137 -2.0918 1.7810
N 1.3360 -0.6424 -3.4551
C -0.0513 2.7013 -0.2305
S 0.4435 2.9468 -2.7479
C -0.4072 2.9842 1.1931

**Cc1csc(C(=O)O[C@H](C)C#N)c1, C9H9NO2S**

Vibrational wavenumbers, cm⁻¹: 36, 54, 76, 88, 96, 151, 172, 201, 233, 257, 296, 306, 327, 405, 448, 475, 549, 558, 570, 596, 731, 758, 785, 789, 876, 885, 887, 923, 972, 1012, 1060, 1066, 1096, 1132, 1152, 1180, 1232, 1310, 1355, 1374, 1405, 1415, 1424, 1471, 1494, 1497, 1506, 1508, 1598, 1773, 2303, 3045, 3061, 3097, 3112, 3133, 3147, 3160, 3222, 3237
Zero-point energy: 103.0 kcal/mol
Entropy at 298.15 K (vibrations below 60 cm^-1 counted as 60): 483.4 J/(mol K)
Rotational constants (GHz): 1.357, 0.373, 0.310

22
C9H9NO2S
C 1.2921 0.1301 -0.2729
C -1.4976 1.2340 -2.7078
C 2.1672 -0.6433 1.7593
H -1.9493 1.5662 -3.6286
C 2.5188 -2.0971 1.5046
H -4.0446 0.1849 -0.9490
C 1.8147 -0.4126 3.1664
O 1.0171 -0.2501 0.9979
S 0.1879 0.9789 -2.6345
C -1.2147 0.5575 -0.5279
H 3.0019 0.0038 1.4939
H 1.6705 -2.7335 1.7445
H -4.1169 1.4108 -2.2142
O 2.4048 0.1440 -0.7380
C -2.1373 0.9771 -1.5214
H -1.4823 0.2996 0.4857
N 1.5645 -0.2611 4.2841
C 0.0767 0.5119 -0.9887
H -3.8158 1.8808 -0.5419
H 3.3644 -2.3854 2.1256
C -3.6107 1.1218 -1.2961
H 2.7884 -2.2182 0.4592

**Cc1csc(F)c1N, C5H6FNS**

Vibrational wavenumbers, cm⁻¹: 152, 160, 217, 248, 264, 270, 285, 437, 482, 518, 552, 651, 664, 724, 762, 870, 910, 1015, 1061, 1117, 1183, 1242, 1274, 1416, 1463, 1490, 1505, 1552, 1650, 1686, 3029, 3091, 3132, 3248, 3540, 3638
Zero-point energy: 65.0 kcal/mol
Entropy at 298.15 K (vibrations below 60 cm^-1 counted as 60): 366.2 J/(mol K)
Rotational constants (GHz): 2.433, 1.771, 1.033

14
C5H6FNS
H 0.1556 0.4269 -2.2343
C -0.0223 0.6217 -0.1114
F 0.9616 -1.7155 2.4280
C 0.2718 1.5834 0.8085
H -0.7839 -1.8505 -0.9317
C 0.2033 -0.6995 0.3995
H -1.5060 0.4394 -1.6531
H 0.0742 -2.6997 0.1946
H 0.1951 2.6504 0.6858
S 0.8388 0.9419 2.3002
C -0.5155 0.8727 -1.4996
H -0.5851 1.9398 -1.6968
C 0.6606 -0.6488 1.6771
N 0.0517 -1.8623 -0.3668

**Cc1csc(F)c1NC(=O)c1cnc(N(C)C)c2ncnnc12, C14H13FN6OS**

Vibrational wavenumbers, cm⁻¹: 21, 25, 54, 59, 78, 94, 98, 119, 131, 138, 146, 171, 182, 211, 214, 254, 274, 279, 298, 308, 339, 349, 380, 415, 429, 449, 477, 496, 501, 521, 553, 569, 595, 620, 655, 673, 692, 710, 718, 724, 728, 769, 849, 855, 866, 882, 932, 948, 968, 1002, 1027, 1055, 1065, 1068, 1094, 1119, 1122, 1134, 1158, 1161, 1197, 1218, 1248, 1274, 1282, 1295, 1320, 1371, 1386, 1414, 1432, 1446, 1451, 1465, 1483, 1488, 1489, 1499, 1502, 1508, 1513, 1539, 1543, 1566, 1573, 1595, 1620, 1663, 1729, 3034, 3042, 3051, 3113, 3114, 3121, 3136, 3167, 3170, 3204, 3213, 3247, 3475
Zero-point energy: 167.3 kcal/mol
Entropy at 298.15 K (vibrations below 60 cm^-1 counted as 60): 629.1 J/(mol K)
Rotational constants (GHz): 0.583, 0.117, 0.104

36
C14H13FN6OS
C -1.7970 -0.7992 1.9652
C 0.7013 -0.4432 -1.5229
H 3.3186 -1.6820 -2.3592
H 4.7067 0.2644 -4.9785
N -0.7534 3.0133 0.6669
C -2.9851 -2.4181 3.2890
H -2.0504 3.6850 2.1145
O 0.9214 -1.4923 -2.1051
H -1.7951 0.5190 4.2556
N -1.9992 1.6242 2.1456
S 2.8238 1.7639 -5.3612
H -2.1986 -3.0318 3.7327
N -2.5326 -1.0539 3.0673
N -1.4254 -1.8321 1.2224
C -2.6396 -0.1583 4.2105
C -1.6299 2.7957 1.6685
H 0.8968 1.5789 -1.4420
C -0.1743 -0.4161 -0.3070
H -3.8384 -2.3831 3.9617
N 1.2371 0.7468 -1.9101
C 2.0125 0.8769 -3.0760
H 4.9124 -0.9827 -2.7169
C -1.4634 0.5526 1.5456
C 3.2583 0.2122 -3.3371
H -3.2750 -2.8695 2.3470
H -2.6420 -0.7718 5.1097
C -0.6591 -1.6266 0.1317
C 3.7844 0.5974 -4.5335
N -0.2595 1.9792 0.0471
C 3.8958 -0.7604 -2.3995
F 0.5947 2.4912 -4.1293
H 3.9313 -0.3505 -1.3897
C -0.6143 0.7215 0.4256
H -0.3931 -2.5105 -0.4313
H -3.5524 0.4336 4.1774
C 1.6828 1.7266 -4.0850